# Conformers (calculated, gas phase, atoms numbered as in the SMILES, hydrogens last, ±0.4 kJ/mol)

## CC(=O)N[C@@]1(S(N)(=O)=O)CC[C@H](Nc2ccco2)C1

| conformer | shape | ΔE (kJ/mol) |
| --- | --- | --- |
| 1 | C1-C2-N4-C5 171°; C2-N4-C5-S6 -62°; N4-C5-S6-N7 85°; C5-S6-N7-H24 -47°; C11-C12-N13-C14 105°; hydrogen bond N7-H···O3 1.96 Å; hydrogen bond N13-H···O9 2.13 Å | 0.0 |
| 2 | C1-C2-N4-C5 -171°; C2-N4-C5-S6 64°; N4-C5-S6-N7 -83°; C5-S6-N7-H24 -79°; C11-C12-N13-C14 -67°; hydrogen bond N7-H···O3 1.99 Å | 6.3 |
| 3 | C1-C2-N4-C5 175°; C2-N4-C5-S6 -72°; N4-C5-S6-N7 76°; C5-S6-N7-H24 85°; C11-C12-N13-C14 -179°; hydrogen bond N7-H···O3 1.99 Å | 6.4 |
| 4 | C1-C2-N4-C5 175°; C2-N4-C5-S6 171°; N4-C5-S6-N7 -72°; C5-S6-N7-H24 -111°; C11-C12-N13-C14 163°; hydrogen bond N4-H···O8 2.22 Å | 6.8 |
| 5 | C1-C2-N4-C5 -168°; C2-N4-C5-S6 59°; N4-C5-S6-N7 -94°; C5-S6-N7-H24 74°; C11-C12-N13-C14 168°; hydrogen bond N7-H···O3 2.09 Å | 11.9 |

## CC(=O)N[C@@]1(S(N)(=O)=O)CC[C@@H]2N[C@@H](C(C)(C)C)NC[C@H]21

| conformer | shape | ΔE (kJ/mol) |
| --- | --- | --- |
| 1 | C1-C2-N4-C5 177°; C2-N4-C5-S6 -64°; N4-C5-S6-N7 81°; C5-S6-N7-H26 -46°; N13-C14-C15-C16 -63°; hydrogen bond N7-H···O3 1.93 Å | 0.0 |
| 2 | C1-C2-N4-C5 171°; C2-N4-C5-S6 -63°; N4-C5-S6-N7 83°; C5-S6-N7-H26 81°; N13-C14-C15-C16 -52°; hydrogen bond N7-H···O3 1.96 Å | 3.5 |
| 3 | C1-C2-N4-C5 -168°; C2-N4-C5-S6 54°; N4-C5-S6-N7 -85°; C5-S6-N7-H26 -81°; N13-C14-C15-C16 64°; hydrogen bond N7-H···O3 1.92 Å | 8.9 |
| 4 | C1-C2-N4-C5 170°; C2-N4-C5-S6 -59°; N4-C5-S6-N7 93°; C5-S6-N7-H26 158°; N13-C14-C15-C16 68°; hydrogen bond N7-H···O3 2.05 Å | 9.6 |
| 5 | C1-C2-N4-C5 173°; C2-N4-C5-S6 -59°; N4-C5-S6-N7 92°; C5-S6-N7-H26 -72°; N13-C14-C15-C16 -56°; hydrogen bond N7-H···O3 2.03 Å | 12.5 |

## CC(=O)N[C@@]1(S(N)(=O)=O)CC[C@H]2N[C@@H](C(C)(C)C)NC[C@@H]21

| conformer | shape | ΔE (kJ/mol) |
| --- | --- | --- |
| 1 | C1-C2-N4-C5 175°; C2-N4-C5-S6 -68°; N4-C5-S6-N7 78°; C5-S6-N7-H26 84°; N13-C14-C15-C16 -54°; C11 on C12 equatorial; C15 on C14 equatorial; C5 on C21 equatorial; hydrogen bond N7-H···O3 1.94 Å | 0.0 |
| 2 | C1-C2-N4-C5 178°; C2-N4-C5-S6 -69°; N4-C5-S6-N7 78°; C5-S6-N7-H26 -43°; N13-C14-C15-C16 -53°; C11 on C12 equatorial; C15 on C14 equatorial; C5 on C21 equatorial; hydrogen bond N7-H···O3 1.94 Å | 0.2 |
| 3 | C1-C2-N4-C5 180°; C2-N4-C5-S6 83°; N4-C5-S6-N7 -65°; C5-S6-N7-H26 55°; N13-C14-C15-C16 -53°; C11 on C12 equatorial; C15 on C14 equatorial; C5 on C21 equatorial | 3.1 |
| 4 | C1-C2-N4-C5 -170°; C2-N4-C5-S6 -171°; N4-C5-S6-N7 68°; C5-S6-N7-H26 -62°; N13-C14-C15-C16 -54°; C11 on C12 equatorial; C15 on C14 equatorial; C5 on C21 equatorial; hydrogen bond N4-H···O9 2.23 Å | 8.7 |
| 5 | C1-C2-N4-C5 -175°; C2-N4-C5-S6 94°; N4-C5-S6-N7 -59°; C5-S6-N7-H26 129°; N13-C14-C15-C16 67°; C11 on C12 equatorial; C15 on C14 equatorial; C5 on C21 equatorial | 9.3 |